**Calculated vibrations (isolated molecules, harmonic)**

Nc1cc([SiH3])on1, C3H6N2OSi:

Frequencies (harmonic, cm-1): 84, 133, 161, 277, 335, 387, 431, 572, 640, 658, 708, 723, 741, 806, 928, 938, 955, 970, 986, 1020, 1116, 1153, 1248, 1492, 1510, 1622, 1664, 2271, 2280, 2280, 3270, 3566, 3670
Zero-point energy: 236.8 kJ/mol
Entropy at 298.15 K (vibrations below 60 cm^-1 counted as 60): 355.8 J/(mol K)
Rotational constants (GHz): 7.085, 1.268, 1.090

Nc1ccc(-c2cc(-c3ccco3)on2)cc1, C13H10N2O2:

Frequencies (harmonic, cm-1): 15, 41, 63, 73, 108, 157, 204, 243, 297, 310, 350, 402, 414, 424, 425, 514, 523, 597, 604, 632, 641, 650, 686, 709, 742, 753, 804, 828, 833, 837, 851, 887, 898, 903, 950, 955, 965, 983, 992, 1030, 1033, 1062, 1094, 1104, 1129, 1148, 1192, 1201, 1251, 1259, 1312, 1318, 1336, 1359, 1419, 1446, 1466, 1492, 1530, 1573, 1592, 1633, 1658, 1676, 1698, 3175, 3175, 3195, 3207, 3265, 3276, 3286, 3296, 3571, 3675
Zero-point energy: 540.7 kJ/mol
Entropy at 298.15 K (vibrations below 60 cm^-1 counted as 60): 489.3 J/(mol K)
Rotational constants (GHz): 2.003, 0.181, 0.166

Nc1ccc(-c2cc(-c3ccncc3)on2)cc1, C14H11N3O:

Frequencies (harmonic, cm-1): 20, 25, 59, 64, 101, 162, 195, 226, 282, 301, 350, 380, 391, 396, 413, 419, 504, 515, 526, 589, 631, 649, 672, 675, 696, 704, 740, 751, 807, 828, 837, 842, 852, 884, 955, 963, 966, 974, 983, 984, 1006, 1007, 1033, 1063, 1090, 1092, 1108, 1124, 1148, 1201, 1238, 1242, 1260, 1310, 1313, 1322, 1358, 1367, 1429, 1446, 1478, 1496, 1531, 1578, 1600, 1624, 1638, 1658, 1668, 1676, 3174, 3176, 3177, 3180, 3193, 3202, 3207, 3219, 3278, 3573, 3678
Zero-point energy: 589.0 kJ/mol
Entropy at 298.15 K (vibrations below 60 cm^-1 counted as 60): 501.9 J/(mol K)
Rotational constants (GHz): 1.849, 0.155, 0.143

Nc1ccc(-c2cc(C=O)on2)cc1, C10H8N2O2:

Frequencies (harmonic, cm-1): 11, 67, 90, 132, 171, 193, 266, 300, 306, 365, 392, 412, 460, 495, 518, 582, 631, 634, 649, 689, 742, 774, 827, 834, 839, 852, 956, 962, 970, 983, 1007, 1026, 1034, 1080, 1097, 1149, 1196, 1204, 1281, 1316, 1320, 1359, 1401, 1440, 1477, 1491, 1579, 1624, 1645, 1658, 1676, 1753, 2988, 3177, 3177, 3196, 3208, 3287, 3575, 3681
Zero-point energy: 431.9 kJ/mol
Entropy at 298.15 K (vibrations below 60 cm^-1 counted as 60): 448.0 J/(mol K)
Rotational constants (GHz): 2.511, 0.300, 0.268